## Computed effects of one substituent (gas phase, 298.15 K, ±0.5 kcal/mol)

### Bond dissociation enthalpy

substituent: molecule, product, bond dissociation enthalpy (kcal/mol)
- vinyl: C=CCN(C)C(=O)CC(=O)O, C=C[CH]N(C)C(=O)CC(=O)O + [H], 84.0
- formyl: CN(CC=O)C(=O)CC(=O)O, CN([CH]C=O)C(=O)CC(=O)O + [H], 85.2
- methylthio: CSCN(C)C(=O)CC(=O)O, CS[CH]N(C)C(=O)CC(=O)O + [H], 94.1
- aminomethyl: CN(CCN)C(=O)CC(=O)O, CN([CH]CN)C(=O)CC(=O)O + [H], 96.7
- chloro: CN(CCl)C(=O)CC(=O)O, CN([CH]Cl)C(=O)CC(=O)O + [H], 96.7
- benzyl: CN(CCc1ccccc1)C(=O)CC(=O)O, CN([CH]Cc1ccccc1)C(=O)CC(=O)O + [H], 97.0
- tert-butyl: CN(CC(C)(C)C)C(=O)CC(=O)O, CN([CH]C(C)(C)C)C(=O)CC(=O)O + [H], 97.6
- acetoxy: CC(=O)OCN(C)C(=O)CC(=O)O, CC(=O)O[CH]N(C)C(=O)CC(=O)O + [H], 97.7

- acetamido: CC(=O)NCNc1cccc(F)c1, CC(=O)NCNc1[c]ccc(F)c1 + [H], 112.9
- methylthio: CSCNc1cccc(F)c1, CSCNc1[c]ccc(F)c1 + [H], 113.4
- dimethylamino: CN(C)CNc1cccc(F)c1, CN(C)CNc1[c]ccc(F)c1 + [H], 113.5
- ethynyl: C#CCNc1cccc(F)c1, C#CCNc1[c]ccc(F)c1 + [H], 113.6
- cyclopropyl: Fc1cccc(NCC2CC2)c1, Fc1cc[c]c(NCC2CC2)c1 + [H], 113.7
- H: CNc1cccc(F)c1, CNc1[c]ccc(F)c1 + [H], 113.8
- phenyl: Fc1cccc(NCc2ccccc2)c1, Fc1cc[c]c(NCc2ccccc2)c1 + [H], 114.0
- acetoxy: CC(=O)OCNc1cccc(F)c1, CC(=O)OCNc1[c]ccc(F)c1 + [H], 114.4

### Proton affinity

substituent: molecule, product, proton affinity (kcal/mol)
- trifluoromethyl: CC(=O)Nc1cccc(OCC(F)(F)F)c1, CC(=O)Nc1cccc([OH+]CC(F)(F)F)c1, 182.6
- methylsulfonyl: CC(=O)Nc1cccc(OCS(C)(=O)=O)c1, CC(=O)Nc1cccc([OH+]CS(C)(=O)=O)c1, 190.8
- formyl: CC(=O)Nc1cccc(OCC=O)c1, CC(=O)Nc1cccc([OH+]CC=O)c1, 195.7
- methoxy: COCOc1cccc(NC(C)=O)c1, COC[OH+]c1cccc(NC(C)=O)c1, 196.6
- methylthio: CSCOc1cccc(NC(C)=O)c1, CSC[OH+]c1cccc(NC(C)=O)c1, 197.1
- isopropyl: CC(=O)Nc1cccc(OCC(C)C)c1, CC(=O)Nc1cccc([OH+]CC(C)C)c1, 198.0
- tert-butyl: CC(=O)Nc1cccc(OCC(C)(C)C)c1, CC(=O)Nc1cccc([OH+]CC(C)(C)C)c1, 198.6
- acetoxy: CC(=O)Nc1cccc(OCOC(C)=O)c1, CC(=O)Nc1cccc([OH+]COC(C)=O)c1, 198.6